Reaction enthalpies from bond strengths, computed (isolated molecules, 298.15 K, bond dissociation enthalpies in kJ/mol, ±2 kJ/mol)

NCCC(N)CCl + BrBr -> ClCBr + NCCC(N)Br
Broken: C-C in NCCC(N)CCl 350, Br-Br in BrBr 192
Formed: C-Br in ClCBr 270, C-Br in NCCC(N)Br 297
ΔH = 542 - 567 = -25 kJ/mol

CC(=O)NCPCCl + CCl -> CCCl + CC(=O)NCPCl
Broken: C-P in CC(=O)NCPCCl 296, C-Cl in CCl 350
Formed: C-C in CCCl 373, P-Cl in CC(=O)NCPCl 351
ΔH = 646 - 724 = -78 kJ/mol

CCc1cc(C)[nH]n1 + C -> CCCc1cc(C)[nH]n1 + [H][H]
Broken: C-H in CCc1cc(C)[nH]n1 425, C-H in C 438
Formed: C-C in CCCc1cc(C)[nH]n1 375, H-H in [H][H] 435
ΔH = 863 - 810 = 53 kJ/mol